Conformers (calculated, isolated molecules, atoms numbered as in the SMILES, hydrogens last, ±0.1 kcal/mol)

CO[C@@H]1CN[C@@H](/N=C/[C@](F)(Cl)N(c2nnsn2)c2nnns2)O1:

conformer: shape | relative energy (kcal/mol)
1: C1-O2-C3-C4 178°; N5-C6-N7-C8 -24°; N7-C8-C9-F10 -60°; C8-C9-N12-C13 -152°; C9-N12-C13-N14 -20° | 0.00
2: C1-O2-C3-C4 179°; N5-C6-N7-C8 -122°; N7-C8-C9-F10 -153°; C8-C9-N12-C13 -34°; C9-N12-C13-N14 144° | 0.27
3: C1-O2-C3-C4 178°; N5-C6-N7-C8 -11°; N7-C8-C9-F10 -152°; C8-C9-N12-C13 -35°; C9-N12-C13-N14 148° | 0.34
4: C1-O2-C3-C4 56°; N5-C6-N7-C8 126°; N7-C8-C9-F10 -52°; C8-C9-N12-C13 -152°; C9-N12-C13-N14 -21° | 1.77
5: C1-O2-C3-C4 -176°; N5-C6-N7-C8 130°; N7-C8-C9-F10 -155°; C8-C9-N12-C13 -38°; C9-N12-C13-N14 153° | 2.31

CO[C@@H]1CN[C@H](/N=C/[C@@](F)(Cl)N(c2nnsn2)c2nnns2)O1:

1: C1-O2-C3-C4 -179°; N5-C6-N7-C8 -131°; N7-C8-C9-F10 58°; C8-C9-N12-C13 153°; C9-N12-C13-N14 -163° | 0.00
2: C1-O2-C3-C4 -179°; N5-C6-N7-C8 -133°; N7-C8-C9-F10 146°; C8-C9-N12-C13 58°; C9-N12-C13-N14 11° | 2.92
3: C1-O2-C3-C4 171°; N5-C6-N7-C8 83°; N7-C8-C9-F10 150°; C8-C9-N12-C13 34°; C9-N12-C13-N14 31° | 3.40
4: C1-O2-C3-C4 -179°; N5-C6-N7-C8 -176°; N7-C8-C9-F10 43°; C8-C9-N12-C13 152°; C9-N12-C13-N14 21° | 3.50
5: C1-O2-C3-C4 -83°; N5-C6-N7-C8 -116°; N7-C8-C9-F10 113°; C8-C9-N12-C13 89°; C9-N12-C13-N14 159° | 4.39

CO[C@@H]1CN[C@H](/N=C/[C@](F)(Cl)N(c2nnsn2)c2nnns2)O1:

1: C1-O2-C3-C4 173°; N5-C6-N7-C8 52°; N7-C8-C9-F10 -64°; C8-C9-N12-C13 -154°; C9-N12-C13-N14 163° | 0.00
2: C1-O2-C3-C4 -175°; N5-C6-N7-C8 -122°; N7-C8-C9-F10 -53°; C8-C9-N12-C13 -157°; C9-N12-C13-N14 166° | 0.52
3: C1-O2-C3-C4 178°; N5-C6-N7-C8 138°; N7-C8-C9-F10 -172°; C8-C9-N12-C13 157°; C9-N12-C13-N14 -154° | 0.66
4: C1-O2-C3-C4 172°; N5-C6-N7-C8 83°; N7-C8-C9-F10 -97°; C8-C9-N12-C13 40°; C9-N12-C13-N14 24° | 1.01
5: C1-O2-C3-C4 -176°; N5-C6-N7-C8 -141°; N7-C8-C9-F10 -176°; C8-C9-N12-C13 -40°; C9-N12-C13-N14 157° | 2.68

CCNC(=O)NC:

1: C1-C2-N3-C4 75°; C2-N3-C4-O5 11°; N3-C4-N6-C7 -170° | 0.00
2: C1-C2-N3-C4 174°; C2-N3-C4-O5 -11°; N3-C4-N6-C7 169° | 0.54
3: C1-C2-N3-C4 76°; C2-N3-C4-O5 12°; N3-C4-N6-C7 -17° | 0.96
4: C1-C2-N3-C4 -171°; C2-N3-C4-O5 161°; N3-C4-N6-C7 -169° | 1.41
5: C1-C2-N3-C4 66°; C2-N3-C4-O5 -158°; N3-C4-N6-C7 168° | 1.58

C#CNC(=S)NS(C)(=O)=O:

1: C2-N3-C4-S5 -2°; N3-C4-N6-S7 -31°; C4-N6-S7-C8 -64°; hydrogen bond N3-H···O9 1.94 Å | 0.00
2: C2-N3-C4-S5 -179°; N3-C4-N6-S7 -168°; C4-N6-S7-C8 -71° | 1.13
3: C2-N3-C4-S5 160°; N3-C4-N6-S7 -56°; C4-N6-S7-C8 122° | 5.64
4: C2-N3-C4-S5 5°; N3-C4-N6-S7 -161°; C4-N6-S7-C8 -72° | 6.22
5: C2-N3-C4-S5 -161°; N3-C4-N6-S7 74°; C4-N6-S7-C8 66° | 6.87

CC(=O)NCNC(=O)OCNC(C)=O:

1: C1-C2-N4-C5 176°; C2-N4-C5-N6 -70°; N4-C5-N6-C7 -71°; C5-N6-C7-O8 -10°; N6-C7-O9-C10 177° | 0.00
2: C1-C2-N4-C5 -177°; C2-N4-C5-N6 69°; N4-C5-N6-C7 74°; C5-N6-C7-O8 12°; N6-C7-O9-C10 -176° | 0.02
3: C1-C2-N4-C5 -175°; C2-N4-C5-N6 69°; N4-C5-N6-C7 72°; C5-N6-C7-O8 -169°; N6-C7-O9-C10 176° | 1.21
4: C1-C2-N4-C5 -169°; C2-N4-C5-N6 68°; N4-C5-N6-C7 65°; C5-N6-C7-O8 15°; N6-C7-O9-C10 174° | 2.46